**Computed conformers (isolated molecules, atoms numbered as in the SMILES, hydrogens last, machine-learned potential, ±0.1 kcal/mol)**

Cc1c(CC(C)(C)C)cnnc1NS(=O)(=O)c1nc(C(F)F)co1:

conformer: shape | relative energy (kcal/mol)
1: C2-C3-C4-C5 -93°; C3-C4-C5-C6 -60°; N11-C12-N13-S14 -97°; C12-N13-S14-O15 164°; N13-S14-C17-N18 -90° | 0.00
2: C2-C3-C4-C5 -92°; C3-C4-C5-C6 62°; N11-C12-N13-S14 2°; C12-N13-S14-O15 62°; N13-S14-C17-N18 -48° | 2.26
3: C2-C3-C4-C5 -91°; C3-C4-C5-C6 -62°; N11-C12-N13-S14 -115°; C12-N13-S14-O15 133°; N13-S14-C17-N18 120° | 2.54
4: C2-C3-C4-C5 -91°; C3-C4-C5-C6 63°; N11-C12-N13-S14 -115°; C12-N13-S14-O15 -7°; N13-S14-C17-N18 -10° | 3.16
5: C2-C3-C4-C5 -92°; C3-C4-C5-C6 62°; N11-C12-N13-S14 -14°; C12-N13-S14-O15 172°; N13-S14-C17-N18 -142° | 4.19

Cc1c(CC[C@H](/C=N/O)n2cnnc2)ccc2ncoc12:

1: C2-C3-C4-C5 -139°; C3-C4-C5-C6 54°; C4-C5-C6-C7 175°; C5-C6-C7-N8 2°; C7-N8-O9-H31 180° | 0.00
2: C2-C3-C4-C5 -126°; C3-C4-C5-C6 49°; C4-C5-C6-C7 176°; C5-C6-C7-N8 114°; C7-N8-O9-H31 -179° | 0.16
3: C2-C3-C4-C5 68°; C3-C4-C5-C6 57°; C4-C5-C6-C7 -178°; C5-C6-C7-N8 5°; C7-N8-O9-H31 180° | 0.44
4: C2-C3-C4-C5 71°; C3-C4-C5-C6 55°; C4-C5-C6-C7 -176°; C5-C6-C7-N8 -118°; C7-N8-O9-H31 179° | 1.15
5: C2-C3-C4-C5 -74°; C3-C4-C5-C6 -52°; C4-C5-C6-C7 -69°; C5-C6-C7-N8 -9°; C7-N8-O9-H31 179° | 1.31

Cc1c(CC[C@H](/C=N\O)n2cnnc2)ccc2ncoc12:

1: C2-C3-C4-C5 -127°; C3-C4-C5-C6 50°; C4-C5-C6-C7 177°; C5-C6-C7-N8 81°; C7-N8-O9-H31 176° | 0.00
2: C2-C3-C4-C5 68°; C3-C4-C5-C6 53°; C4-C5-C6-C7 -176°; C5-C6-C7-N8 79°; C7-N8-O9-H31 176° | 0.00
3: C2-C3-C4-C5 -86°; C3-C4-C5-C6 179°; C4-C5-C6-C7 -175°; C5-C6-C7-N8 79°; C7-N8-O9-H31 177° | 1.57
4: C2-C3-C4-C5 -84°; C3-C4-C5-C6 -66°; C4-C5-C6-C7 -66°; C5-C6-C7-N8 145°; C7-N8-O9-H31 179° | 2.60

Cc1c(CCC[C@H]2Cc3ccccc3CS2)nnc2nocc12:

1: C2-C3-C4-C5 -74°; C3-C4-C5-C6 -59°; C4-C5-C6-C7 177°; C5-C6-C7-C8 176° | 0.00
2: C2-C3-C4-C5 -90°; C3-C4-C5-C6 -61°; C4-C5-C6-C7 -60°; C5-C6-C7-C8 177° | 0.03
3: C2-C3-C4-C5 -84°; C3-C4-C5-C6 -57°; C4-C5-C6-C7 -60°; C5-C6-C7-C8 177° | 0.25
4: C2-C3-C4-C5 100°; C3-C4-C5-C6 177°; C4-C5-C6-C7 177°; C5-C6-C7-C8 63° | 0.61
5: C2-C3-C4-C5 -98°; C3-C4-C5-C6 -178°; C4-C5-C6-C7 57°; C5-C6-C7-C8 57° | 0.79